Computed conformers (isolated molecules, atoms numbered as in the SMILES, hydrogens last, ±0.004 eV):

**C=C[C@H]1CC[C@](OCC)(OCc2cccc3cnc(C)cc23)CN1**

conformer	shape	ΔE (eV)
1	C1-C2-C3-C4 -133°; C5-C6-O7-C8 -56°; C6-O7-C8-C9 -161°; C5-C6-O10-C11 180°; C6-O10-C11-C12 -156°; C2 on C3 equatorial; O7 on C6 axial; O10 on C6 equatorial	0.000
2	C1-C2-C3-C4 -134°; C5-C6-O7-C8 -54°; C6-O7-C8-C9 -165°; C5-C6-O10-C11 177°; C6-O10-C11-C12 90°; C2 on C3 equatorial; O7 on C6 axial; O10 on C6 equatorial	0.005
3	C1-C2-C3-C4 3°; C5-C6-O7-C8 177°; C6-O7-C8-C9 165°; C5-C6-O10-C11 -61°; C6-O10-C11-C12 83°; C2 on C3 equatorial; O7 on C6 axial; O10 on C6 equatorial	0.231
4	C1-C2-C3-C4 3°; C5-C6-O7-C8 -47°; C6-O7-C8-C9 -70°; C5-C6-O10-C11 -87°; C6-O10-C11-C12 71°; C2 on C3 equatorial; O7 on C6 axial; O10 on C6 equatorial	0.256
5	C1-C2-C3-C4 9°; C5-C6-O7-C8 -62°; C6-O7-C8-C9 -162°; C5-C6-O10-C11 177°; C6-O10-C11-C12 -154°	0.268

**C=C[C@H]1CC[C@H](OCC)C1**

conformer	shape	ΔE (eV)
1	C1-C2-C3-C4 122°; C5-C6-O7-C8 165°; C6-O7-C8-C9 178°	0.000
2	C1-C2-C3-C4 121°; C5-C6-O7-C8 167°; C6-O7-C8-C9 -180°	0.000
3	C1-C2-C3-C4 122°; C5-C6-O7-C8 78°; C6-O7-C8-C9 -179°	0.002
4	C1-C2-C3-C4 4°; C5-C6-O7-C8 164°; C6-O7-C8-C9 178°	0.029

**C=C[C@H]1CC[C@@H](OCC)C1**

conformer	shape	ΔE (eV)
1	C1-C2-C3-C4 121°; C5-C6-O7-C8 -82°; C6-O7-C8-C9 177°	0.000
2	C1-C2-C3-C4 122°; C5-C6-O7-C8 -174°; C6-O7-C8-C9 173°	0.022
3	C1-C2-C3-C4 4°; C5-C6-O7-C8 -173°; C6-O7-C8-C9 179°	0.038
4	C1-C2-C3-C4 2°; C5-C6-O7-C8 -80°; C6-O7-C8-C9 178°	0.040

**C=C[C@H]1CC[C@H](S(=O)(=O)Nc2nncs2)[C@H](OC(F)(F)F)S1**

conformer	shape	ΔE (eV)
1	C1-C2-C3-C4 126°; C5-C6-S7-O8 74°; C6-S7-N10-C11 -57°; S7-N10-C11-N12 128°; C6-C16-O17-C18 140°; C2 on C3 equatorial; S7 on C6 equatorial; O17 on C16 axial	0.000
2	C1-C2-C3-C4 -5°; C5-C6-S7-O8 -42°; C6-S7-N10-C11 59°; S7-N10-C11-N12 -136°; C6-C16-O17-C18 144°; C2 on C3 equatorial; S7 on C6 equatorial; O17 on C16 axial	0.045
3	C1-C2-C3-C4 126°; C5-C6-S7-O8 -39°; C6-S7-N10-C11 82°; S7-N10-C11-N12 -56°; C6-C16-O17-C18 144°; C2 on C3 equatorial; S7 on C6 equatorial; O17 on C16 axial	0.104
4	C1-C2-C3-C4 125°; C5-C6-S7-O8 56°; C6-S7-N10-C11 101°; S7-N10-C11-N12 -57°; C6-C16-O17-C18 140°; C2 on C3 equatorial; S7 on C6 equatorial; O17 on C16 axial	0.125
5	C1-C2-C3-C4 126°; C5-C6-S7-O8 -174°; C6-S7-N10-C11 -107°; S7-N10-C11-N12 77°; C6-C16-O17-C18 144°; C2 on C3 equatorial; S7 on C6 equatorial; O17 on C16 axial	0.177